Reaction thermochemistry, calculated (isolated molecules, 298.15 K, machine-learned potential, ±2 kJ/mol):

reaction,type,reaction enthalpy (kJ/mol)
C[Si](C)(C)C1=CC1 + ClCl → C[Si](C)(CCl)C1=CC1 + Cl,chlorination of a saturated carbon,-106.0